Geometry and vibrations, computed (gas phase, Å, at the energy minimum):

CS(=O)(=O)[C@H]1CC[C@@H]1Oc1nnc[nH]1, C7H11N3O3S

Frequencies (harmonic, cm-1): 39, 55, 69, 82, 153, 156, 178, 200, 256, 277, 316, 341, 350, 409, 484, 492, 515, 547, 668, 698, 712, 729, 767, 782, 830, 841, 925, 947, 954, 965, 977, 986, 1022, 1027, 1052, 1078, 1086, 1097, 1141, 1176, 1198, 1240, 1248, 1253, 1276, 1294, 1305, 1360, 1364, 1371, 1391, 1447, 1459, 1467, 1479, 1496, 1559, 1621, 3065, 3093, 3096, 3115, 3119, 3150, 3165, 3173, 3184, 3280, 3678
Zero-point energy: 510 kJ/mol
Entropy at 298.15 K (vibrations below 60 cm^-1 counted as 60): 479.8 J/(mol K)
Rotational constants (GHz): 1.174, 0.426, 0.347

25
CS(=O)(=O)[C@H]1CC[C@@H]1Oc1nnc[nH]1
C -0.3572 -2.6563 0.3564
S 1.2687 -1.9848 0.2987
H 2.4861 0.3403 -1.8526
C -3.5268 1.6224 0.4141
N -3.3434 0.3382 0.3435
H 2.0998 1.9965 -1.3147
H 3.2848 -0.1432 0.4272
O 1.8105 -2.2142 -1.0140
C 2.4085 0.4932 0.3431
H 0.4461 -0.0521 1.3612
H -4.4444 2.1105 0.6881
C -1.4887 1.3098 -0.1874
N -2.3785 2.2955 0.0891
N -2.0196 0.1303 -0.0462
C 0.5749 0.4681 -0.8267
H -0.2360 -3.7184 0.1553
C 2.0089 0.9390 -1.0827
H 0.0866 -0.1476 -1.5780
H -2.2156 3.2842 0.0434
H -0.7699 -2.4945 1.3477
C 1.0431 -0.2324 0.4702
H 2.4900 1.3133 1.0507
O -0.2444 1.6139 -0.5440
O 1.9938 -2.4374 1.4505
H -0.9773 -2.1742 -0.3931

CO/C=C/[C@H]1C[C@H]1P(C)C, C8H15OP

Frequencies (harmonic, cm-1): 36, 59, 68, 117, 164, 193, 200, 210, 231, 265, 282, 297, 332, 335, 438, 511, 604, 664, 698, 730, 820, 827, 844, 871, 886, 910, 932, 959, 966, 972, 1006, 1065, 1071, 1123, 1168, 1184, 1209, 1236, 1245, 1295, 1313, 1314, 1330, 1353, 1421, 1466, 1468, 1477, 1477, 1481, 1492, 1501, 1517, 1709, 3018, 3022, 3025, 3084, 3110, 3112, 3114, 3125, 3127, 3134, 3155, 3158, 3190, 3195, 3227
Zero-point energy: 563 kJ/mol
Entropy at 298.15 K (vibrations below 60 cm^-1 counted as 60): 464.4 J/(mol K)
Rotational constants (GHz): 1.906, 0.572, 0.498

25
CO/C=C/[C@H]1C[C@H]1P(C)C
C -0.8337 -1.9053 -0.8736
H 1.0471 2.8186 -1.3961
H -0.7605 -2.8660 -1.3605
C 1.1742 1.7530 -1.2072
H 1.9281 1.3585 -1.8906
H -0.5799 1.0251 4.6891
H -0.8393 2.0288 -3.5055
P -0.4368 0.8923 -1.3958
H 1.5180 -1.5765 2.4585
O 0.4878 -0.3030 3.6233
C -0.5919 0.6073 3.6883
H -1.8383 -1.5903 -0.6258
C -0.0723 -0.7679 1.3197
H 0.8985 -1.1161 -2.0002
H 0.2708 0.6641 -3.7400
C 0.6640 -0.9132 2.4258
H -0.4724 1.4046 2.9519
C -0.6278 0.9991 -3.2192
H -1.4691 0.3817 -3.5313
H 1.5235 1.6258 -0.1830
C 0.1402 -0.8255 -1.2797
C 0.2536 -1.4995 0.0783
H -1.5413 0.0981 3.5113
H 1.0836 -2.1887 0.1671
H -0.9258 -0.1047 1.2952